**Acidities of CC(=O)C1C=CCC1 (calculated, gas phase, 298.15 K, ±0.5 kcal/mol)**

ion formed	atom	deprotonation enthalpy (kcal/mol)
CC(=O)[C-]1C=CCC1	C	357.5
[CH2-]C(=O)C1C=CCC1	C	365.9